# Computed enthalpies of homolysis (isolated molecules, 298.15 K, ±0.5 kcal/mol)

## C#CCC(=O)NCOC(C)=O

bond: radicals formed | enthalpy of homolysis (kcal/mol)
C-H: [C]#CCC(=O)NCOC(C)=O + [H] (hydrogen atom) | 133.9
C-C: [C]#C + [CH2]C(=O)NCOC(C)=O | 121.6
N-H: C#CCC(=O)[N]COC(C)=O + [H] (hydrogen atom) | 113.0
C-N: C#CCC([NH])=O + [CH2]OC(C)=O | 101.7
C-N: C#CC[C]=O + CC(=O)OC[NH] | 101.5
C-O: C#CCC(=O)NC[O] + C[C]=O (acetyl radical) | 100.8
C-H: C#CCC(=O)NCOC([CH2])=O + [H] (hydrogen atom) | 98.5
C-H: C#CCC(=O)N[CH]OC(C)=O + [H] (hydrogen atom) | 98.2
C-C: C#CCC(=O)NCO[C]=O + [CH3] (methyl radical) | 95.2
C-H: C#C[CH]C(=O)NCOC(C)=O + [H] (hydrogen atom) | 86.5
C-O: C#CCC(=O)N[CH2] + CC([O])=O | 85.6
C-C: C#C[CH2] + CC(=O)OCN[C]=O | 77.7

## CC(CCS)C(=O)O

O-H: CC(CCS)C([O])=O + [H] (hydrogen atom) | 109.5
C-O: CC([C]=O)CCS + [OH] (hydroxyl radical) | 109.5
C-H: [CH2]C(CCS)C(=O)O + [H] (hydrogen atom) | 102.2
C-H: CC([CH]CS)C(=O)O + [H] (hydrogen atom) | 99.4
C-H: CC(C[CH]S)C(=O)O + [H] (hydrogen atom) | 94.7
C-C: C[CH]CCS + O=[C]O | 91.6
C-H: C[C](CCS)C(=O)O + [H] (hydrogen atom) | 90.9
S-H: CC(CC[S])C(=O)O + [H] (hydrogen atom) | 86.8
C-C: [CH2]C(C)C(=O)O + [CH2]S | 84.3
C-C: [CH3] (methyl radical) + O=C(O)[CH]CCS | 83.7
C-C: C[CH]C(=O)O + [CH2]CS | 81.4
C-S: [CH2]CC(C)C(=O)O + [SH] (sulfanyl radical) | 75.2

## CSC(N)Cc1ccc(N)cc1

C-H: CSC(N)Cc1c[c]c(N)cc1 + [H] (hydrogen atom) | 113.1
C-H: CSC(N)Cc1[c]cc(N)cc1 + [H] (hydrogen atom) | 112.4
C-N: CSC(N)Cc1cc[c]cc1 + [NH2] (amino radical) | 104.0
C-C: [CH2]C(N)SC + Nc1cc[c]cc1 | 103.6
N-H: CSC([NH])Cc1ccc(N)cc1 + [H] (hydrogen atom) | 100.0
C-H: [CH2]SC(N)Cc1ccc(N)cc1 + [H] (hydrogen atom) | 94.3
N-H: CSC(N)Cc1ccc([NH])cc1 + [H] (hydrogen atom) | 90.3
C-H: CSC(N)[CH]c1ccc(N)cc1 + [H] (hydrogen atom) | 89.1
C-H: CS[C](N)Cc1ccc(N)cc1 + [H] (hydrogen atom) | 88.6
C-N: CS[CH]Cc1ccc(N)cc1 + [NH2] (amino radical) | 81.7
C-S: [CH3] (methyl radical) + Nc1ccc(CC(N)[S])cc1 | 73.1
C-C: CS[CH]N + [CH2]c1ccc(N)cc1 | 68.0
C-S: C[S] + N[CH]Cc1ccc(N)cc1 | 67.3

## O=C(OCC(F)(F)F)c1cccc(CO)c1

C-F: O=C(OC[C](F)F)c1cccc(CO)c1 + [F] (fluorine atom) | 126.9
C-H: O=C(OCC(F)(F)F)c1[c]c(CO)ccc1 + [H] (hydrogen atom) | 114.8
C-H: O=C(OCC(F)(F)F)c1[c]ccc(CO)c1 + [H] (hydrogen atom) | 114.2
C-H: O=C(OCC(F)(F)F)c1cc[c]c(CO)c1 + [H] (hydrogen atom) | 113.1
C-H: O=C(OCC(F)(F)F)c1c[c]cc(CO)c1 + [H] (hydrogen atom) | 113.1
C-C: O=[C]OCC(F)(F)F + OCc1c[c]ccc1 | 109.4
O-H: [O]Cc1cccc(C(=O)OCC(F)(F)F)c1 + [H] (hydrogen atom) | 105.3
C-O: O=[C]c1cccc(CO)c1 + [O]CC(F)(F)F | 100.4
C-H: O=C(O[CH]C(F)(F)F)c1cccc(CO)c1 + [H] (hydrogen atom) | 99.6
C-C: O=C(OCC(F)(F)F)c1c[c]ccc1 + [CH2]O | 99.6
C-C: [CH2]OC(=O)c1cccc(CO)c1 + F[C](F)F | 96.3
C-O: [O]C(=O)c1cccc(CO)c1 + [CH2]C(F)(F)F | 88.0
C-H: O=C(OCC(F)(F)F)c1cccc([CH]O)c1 + [H] (hydrogen atom) | 83.0
C-O: [CH2]c1cccc(C(=O)OCC(F)(F)F)c1 + [OH] (hydroxyl radical) | 81.6

## CS(=O)(=O)C1CCC(c2ccccc2)CC1

C-H: CS(=O)(=O)C1CCC(c2cc[c]cc2)CC1 + [H] (hydrogen atom) | 113.0
C-H: CS(=O)(=O)C1CCC(c2c[c]ccc2)CC1 + [H] (hydrogen atom) | 112.5
C-H: CS(=O)(=O)C1CCC(c2[c]cccc2)CC1 + [H] (hydrogen atom) | 111.8
C-H: [CH2]S(=O)(=O)C1CCC(c2ccccc2)CC1 + [H] (hydrogen atom) | 104.2
C-C: CS(=O)(=O)C1CC[CH]CC1 + [c]1ccccc1 (phenyl radical) | 102.2
C-H: CS(=O)(=O)C1C[CH]C(c2ccccc2)CC1 + [H] (hydrogen atom) | 99.1
C-H: CS(=O)(=O)C1[CH]CC(c2ccccc2)CC1 + [H] (hydrogen atom) | 97.6
C-H: CS(=O)(=O)[C]1CCC(c2ccccc2)CC1 + [H] (hydrogen atom) | 97.4
C-H: CS(=O)(=O)C1CC[C](c2ccccc2)CC1 + [H] (hydrogen atom) | 89.0
C-S: C[S](=O)=O + [CH]1CCC(c2ccccc2)CC1 | 72.4
C-S: [CH3] (methyl radical) + O=[S](=O)C1CCC(c2ccccc2)CC1 | 71.0